Conformers, calculated (gas phase, atoms numbered as in the SMILES, hydrogens last, ±0.004 eV):

C=C(C)N[C@H](C(=O)O)c1ccc(C(F)(F)F)cc1:

conformer	shape	ΔE (eV)
1	C1-C2-N4-C5 -15°; C2-N4-C5-C6 -155°; N4-C5-C6-O7 -2°; C5-C6-O8-H26 180°; N4-C5-C9-C10 27°	0.000
2	C1-C2-N4-C5 -15°; C2-N4-C5-C6 -62°; N4-C5-C6-O7 -35°; C5-C6-O8-H26 177°; N4-C5-C9-C10 -103°	0.069
3	C1-C2-N4-C5 -15°; C2-N4-C5-C6 -62°; N4-C5-C6-O7 -35°; C5-C6-O8-H26 177°; N4-C5-C9-C10 -102°	0.070
4	C1-C2-N4-C5 -15°; C2-N4-C5-C6 -155°; N4-C5-C6-O7 164°; C5-C6-O8-H26 -179°; N4-C5-C9-C10 18°	0.101

C=C(C)N[C@H](Cl)C(=O)O:

conformer	shape	ΔE (eV)
1	C1-C2-N4-C5 -4°; C2-N4-C5-Cl6 -70°; N4-C5-C7-O8 25°; C5-C7-O9-H17 -177°	0.000
2	C1-C2-N4-C5 149°; C2-N4-C5-Cl6 -65°; N4-C5-C7-O8 27°; C5-C7-O9-H17 -177°	0.040
3	C1-C2-N4-C5 -5°; C2-N4-C5-Cl6 -72°; N4-C5-C7-O8 -138°; C5-C7-O9-H17 179°	0.064
4	C1-C2-N4-C5 3°; C2-N4-C5-Cl6 -73°; N4-C5-C7-O8 -6°; C5-C7-O9-H17 -16°	0.122
5	C1-C2-N4-C5 13°; C2-N4-C5-Cl6 -171°; N4-C5-C7-O8 29°; C5-C7-O9-H17 -178°	0.187

C=C[C@H](NBr)C(=O)O:

conformer	shape	ΔE (eV)
1	C1-C2-C3-N4 -5°; C2-C3-N4-Br5 169°; C2-C3-C6-O7 100°; C3-C6-O8-H14 177°	0.000
2	C1-C2-C3-N4 -124°; C2-C3-N4-Br5 175°; C2-C3-C6-O7 85°; C3-C6-O8-H14 177°	0.012
3	C1-C2-C3-N4 128°; C2-C3-N4-Br5 175°; C2-C3-C6-O7 -94°; C3-C6-O8-H14 180°	0.046
4	C1-C2-C3-N4 -125°; C2-C3-N4-Br5 56°; C2-C3-C6-O7 82°; C3-C6-O8-H14 177°	0.051
5	C1-C2-C3-N4 -17°; C2-C3-N4-Br5 -73°; C2-C3-C6-O7 -9°; C3-C6-O8-H14 -180°	0.071

C=C[C@H](NC(F)F)C(=O)O:

conformer	shape	ΔE (eV)
1	C1-C2-C3-N4 9°; C2-C3-N4-C5 87°; C3-N4-C5-F6 66°; C2-C3-C8-O9 131°; C3-C8-O10-H17 -179°	0.000
2	C1-C2-C3-N4 -132°; C2-C3-N4-C5 151°; C3-N4-C5-F6 -69°; C2-C3-C8-O9 92°; C3-C8-O10-H17 177°	0.027
3	C1-C2-C3-N4 -6°; C2-C3-N4-C5 168°; C3-N4-C5-F6 176°; C2-C3-C8-O9 113°; C3-C8-O10-H17 179°	0.059
4	C1-C2-C3-N4 10°; C2-C3-N4-C5 163°; C3-N4-C5-F6 -67°; C2-C3-C8-O9 -82°; C3-C8-O10-H17 2°; hydrogen bond O10-H···N4 2.05 Å	0.102
5	C1-C2-C3-N4 -130°; C2-C3-N4-C5 174°; C3-N4-C5-F6 -67°; C2-C3-C8-O9 98°; C3-C8-O10-H17 177°	0.121

C=C[C@H](N[C@H]1CO1)C(=O)O:

conformer	shape	ΔE (eV)
1	C1-C2-C3-N4 -127°; C2-C3-N4-C5 49°; C3-N4-C5-C6 -153°; C2-C3-C8-O9 93°; C3-C8-O10-H19 176°	0.000
2	C1-C2-C3-N4 10°; C2-C3-N4-C5 161°; C3-N4-C5-C6 -145°; C2-C3-C8-O9 -79°; C3-C8-O10-H19 3°; hydrogen bond O10-H···N4 2.00 Å	0.025
3	C1-C2-C3-N4 127°; C2-C3-N4-C5 -45°; C3-N4-C5-C6 -143°; C2-C3-C8-O9 -83°; C3-C8-O10-H19 -2°; hydrogen bond O10-H···O7 1.75 Å	0.041
4	C1-C2-C3-N4 114°; C2-C3-N4-C5 170°; C3-N4-C5-C6 -146°; C2-C3-C8-O9 97°; C3-C8-O10-H19 178°	0.063
5	C1-C2-C3-N4 -13°; C2-C3-N4-C5 91°; C3-N4-C5-C6 -17°; C2-C3-C8-O9 -36°; C3-C8-O10-H19 -3°; hydrogen bond O10-H···N4 1.94 Å	0.073

C=C[C@H](NC=O)C(=O)O:

conformer	shape	ΔE (eV)
1	C1-C2-C3-N4 2°; C2-C3-N4-C5 91°; C3-N4-C5-O6 -6°; C2-C3-C7-O8 115°; C3-C7-O9-H16 178°	0.000
2	C1-C2-C3-N4 -11°; C2-C3-N4-C5 147°; C3-N4-C5-O6 -7°; C2-C3-C7-O8 -59°; C3-C7-O9-H16 180°	0.098
3	C1-C2-C3-N4 -3°; C2-C3-N4-C5 -65°; C3-N4-C5-O6 -6°; C2-C3-C7-O8 -99°; C3-C7-O9-H16 3°; hydrogen bond O9-H···O6 1.69 Å	0.121
4	C1-C2-C3-N4 -122°; C2-C3-N4-C5 82°; C3-N4-C5-O6 -7°; C2-C3-C7-O8 131°; C3-C7-O9-H16 7°	0.125
5	C1-C2-C3-N4 126°; C2-C3-N4-C5 163°; C3-N4-C5-O6 -7°; C2-C3-C7-O8 -77°; C3-C7-O9-H16 -180°	0.126